Conformers of C[C@@H]1SC[C@H](CNc2ccccc2)[C@@H]2C[C@@H](N(C)c3ccon3)[C@@H]21, computed (isolated molecules, atoms numbered as in the SMILES, hydrogens last, ±0.4 kJ/mol)

conformer,shape,relative energy (kJ/mol)
1,C4-C5-C6-N7 64°; C5-C6-N7-C8 61°; C6-N7-C8-C9 25°; C15-C16-N17-C18 62°; C16-N17-C19-C20 29°,0.00
2,C4-C5-C6-N7 67°; C5-C6-N7-C8 63°; C6-N7-C8-C9 -159°; C15-C16-N17-C18 63°; C16-N17-C19-C20 29°,0.11
3,C4-C5-C6-N7 -60°; C5-C6-N7-C8 177°; C6-N7-C8-C9 166°; C15-C16-N17-C18 64°; C16-N17-C19-C20 28°,8.56
4,C4-C5-C6-N7 172°; C5-C6-N7-C8 94°; C6-N7-C8-C9 47°; C15-C16-N17-C18 -55°; C16-N17-C19-C20 178°,16.52
5,C4-C5-C6-N7 166°; C5-C6-N7-C8 88°; C6-N7-C8-C9 45°; C15-C16-N17-C18 36°; C16-N17-C19-C20 -174°,17.95